## Computed bond lengths and angles (isolated molecules, atoms numbered as in the SMILES, hydrogens last)

### C=C[C@H]1C[C@H](P(C)C)C[C@]2(C)C[C@@H]2C1

bond: length (Å)
C1=C2: 1.333
C2-C3: 1.500
C3-C4: 1.541
C4-C5: 1.532
C5-P6: 1.858
P6-C7: 1.841
P6-C8: 1.840
C5-C9: 1.537
C9-C10: 1.514
C10-C11: 1.508
C10-C12: 1.505
C12-C13: 1.509
C13-C14: 1.509
C14-C3: 1.538
C13-C10: 1.502
C1-H15: 1.083
C1-H16: 1.081
C2-H17: 1.085
C3-H18: 1.094
C4-H19: 1.095
C4-H20: 1.092
C5-H21: 1.096
C7-H22: 1.088
C7-H23: 1.092
C7-H24: 1.090
C8-H25: 1.090
C8-H26: 1.092
C8-H27: 1.088
C9-H28: 1.094
C9-H29: 1.092
C11-H30: 1.092
C11-H31: 1.092
C11-H32: 1.090
C12-H33: 1.081
C12-H34: 1.082
C13-H35: 1.083
C14-H36: 1.092
C14-H37: 1.093

angle: value (degrees)
C1-C2-C3: 124.2
C2-C3-C4: 111.6
C2-C3-C14: 111.8
C4-C3-C14: 113.0
C3-C4-C5: 117.6
C4-C5-P6: 109.6
C4-C5-C9: 112.1
P6-C5-C9: 109.4
C5-P6-C7: 99.2
C5-P6-C8: 100.3
C7-P6-C8: 97.4
C5-C9-C10: 113.1
C9-C10-C11: 114.7
C9-C10-C12: 118.7

### C=C[C@H]1C[C@@H](P(C)C)C[C@]2(C)C[C@@H]2C1

bond: length (Å)
C1=C2: 1.332
C2-C3: 1.502
C3-C4: 1.534
C4-C5: 1.529
C5-P6: 1.863
P6-C7: 1.841
P6-C8: 1.840
C5-C9: 1.528
C9-C10: 1.517
C10-C11: 1.511
C10-C12: 1.507
C12-C13: 1.512
C13-C14: 1.511
C14-C3: 1.531
C13-C10: 1.500
C1-H15: 1.080
C1-H16: 1.083
C2-H17: 1.087
C3-H18: 1.094
C4-H19: 1.096
C4-H20: 1.092
C5-H21: 1.097
C7-H22: 1.090
C7-H23: 1.088
C7-H24: 1.092
C8-H25: 1.088
C8-H26: 1.090
C8-H27: 1.092
C9-H28: 1.094
C9-H29: 1.096
C11-H30: 1.090
C11-H31: 1.092
C11-H32: 1.092
C12-H33: 1.079
C12-H34: 1.081
C13-H35: 1.084
C14-H36: 1.093
C14-H37: 1.096

angle: value (degrees)
C1-C2-C3: 124.9
C2-C3-C4: 108.3
C2-C3-C14: 108.4
C4-C3-C14: 114.2
C3-C4-C5: 116.8
C4-C5-P6: 108.6
C4-C5-C9: 114.0
P6-C5-C9: 108.1
C5-P6-C7: 100.1
C5-P6-C8: 100.2
C7-P6-C8: 97.3
C5-C9-C10: 119.1
C9-C10-C11: 111.7
C9-C10-C12: 121.6

### C=C[C@H]1C[C@@H](P(C)C)CC[C@H]1OC

bond: length (Å)
C1=C2: 1.333
C2-C3: 1.497
C3-C4: 1.533
C4-C5: 1.530
C5-P6: 1.851
P6-C7: 1.840
P6-C8: 1.839
C5-C9: 1.530
C9-C10: 1.525
C10-C11: 1.525
C11-O12: 1.421
O12-C13: 1.408
C11-C3: 1.529
C1-H14: 1.081
C1-H15: 1.083
C2-H16: 1.084
C3-H17: 1.095
C4-H18: 1.093
C4-H19: 1.091
C5-H20: 1.099
C7-H21: 1.088
C7-H22: 1.090
C7-H23: 1.092
C8-H24: 1.092
C8-H25: 1.089
C8-H26: 1.090
C9-H27: 1.091
C9-H28: 1.093
C10-H29: 1.094
C10-H30: 1.091
C11-H31: 1.098
C13-H32: 1.086
C13-H33: 1.095
C13-H34: 1.093

angle: value (degrees)
C1-C2-C3: 124.0
C2-C3-C4: 111.3
C2-C3-C11: 111.5
C4-C3-C11: 110.2
C3-C4-C5: 111.8
C4-C5-P6: 110.7
C4-C5-C9: 110.2
P6-C5-C9: 110.8
C5-P6-C7: 99.7
C5-P6-C8: 99.6
C7-P6-C8: 98.0
C5-C9-C10: 111.3
C9-C10-C11: 111.3
C10-C11-O12: 111.6

### C=C[C@H]1C[C@@H](S(=O)(=O)N[C@@H]2CCCCS2)CC[C@H]1/C=N/O

bond: length (Å)
C1=C2: 1.332
C2-C3: 1.502
C3-C4: 1.527
C4-C5: 1.527
C5-S6: 1.780
S6=O7: 1.432
S6=O8: 1.430
S6-N9: 1.640
N9-C10: 1.454
C10-C11: 1.520
C11-C12: 1.525
C12-C13: 1.524
C13-C14: 1.520
C14-S15: 1.811
C5-C16: 1.524
C16-C17: 1.526
C17-C18: 1.533
C18-C19: 1.498
C19=N20: 1.273
N20-O21: 1.404
C18-C3: 1.544
S15-C10: 1.820
C1-H22: 1.081
C1-H23: 1.080
C2-H24: 1.086
C3-H25: 1.097
C4-H26: 1.090
C4-H27: 1.093
C5-H28: 1.093
N9-H29: 1.011
C10-H30: 1.090
C11-H31: 1.094
C11-H32: 1.092
C12-H33: 1.094
C12-H34: 1.090
C13-H35: 1.092
C13-H36: 1.092
C14-H37: 1.089
C14-H38: 1.092
C16-H39: 1.092
C16-H40: 1.091
C17-H41: 1.093
C17-H42: 1.090
C18-H43: 1.092
C19-H44: 1.088
O21-H45: 0.959

angle: value (degrees)
C1-C2-C3: 126.3
C2-C3-C4: 113.4
C2-C3-C18: 110.4
C4-C3-C18: 111.8
C3-C4-C5: 110.6
C4-C5-S6: 108.5
C4-C5-C16: 112.0
S6-C5-C16: 111.6
C5-S6-O7: 107.6
C5-S6-O8: 108.0
C5-S6-N9: 103.7
O7-S6-O8: 121.1
O7-S6-N9: 108.9
O8-S6-N9: 106.2